# Enthalpies of homolysis of CCc1ccc2ccc(C=O)nc2c1, calculated (gas phase, 298.15 K, ±2 kJ/mol)

bond,radicals formed,enthalpy of homolysis (kJ/mol)
C-C,[CH3] + [CH2]c1ccc2ccc(C=O)nc2c1,322.9
C-C,[CH2]C + O=Cc1ccc2cc[c]cc2n1,431.1
C-C,CCc1ccc2cc[c]nc2c1 + [CH]=O,390.2
C-H,[CH2]Cc1ccc2ccc(C=O)nc2c1 + [H],425.2
C-H,C[CH]c1ccc2ccc(C=O)nc2c1 + [H],361.8
C-H,CCc1[c]cc2ccc(C=O)nc2c1 + [H],471.8
C-H,CCc1c[c]c2ccc(C=O)nc2c1 + [H],472.6
C-H,CCc1ccc2[c]cc(C=O)nc2c1 + [H],470.8
C-H,CCc1ccc2c[c]c(C=O)nc2c1 + [H],482.5
C-H,CCc1ccc2ccc([C]=O)nc2c1 + [H],390.9
C-H,CCc1[c]c2nc(C=O)ccc2cc1 + [H],481.2